Calculated bonds broken and formed (gas phase, 298.15 K, bond dissociation enthalpies in kJ/mol, from a machine-learned potential, ±2 kJ/mol):

C#CN1CCC(S)CC1 + [H][H] -> SC1CCNCC1 + C#C
Broken: N-C in C#CN1CCC(S)CC1 482, H-H in [H][H] 435
Formed: N-H in SC1CCNCC1 400, C-H in C#C 557
ΔH = 917 - 957 = -40 kJ/mol